# Enthalpies of isomers of C11H22O3, calculated (gas phase, 298.15 K, ±0.03 eV)

isomer: relative enthalpy (eV)
- CC(C)(C)COC(=O)OCC(C)(C)C: 0.000
- CC(C)(C)COC(=O)[C@@H](O)C(C)(C)C: 0.135
- C[C@@H](CCCO)OC(=O)CC(C)(C)C: 0.256
- C[C@@H](CC(C)(C)C)OC(=O)CCCO: 0.297
- CCO[C@@H]1C[C@@H](CCO)CCCCO1: 1.645